**Bond dissociation enthalpies of CC(=O)NC(=O)CCC(=O)OC(F)(F)F, calculated (isolated molecules, 298.15 K, from a machine-learned potential, ±3 kJ/mol)**

{"bond": "C-F", "radicals_formed": "CC(=O)NC(=O)CCC(=O)O[C](F)F + fluorine atom ([F])", "bond_dissociation_enthalpy_kj_per_mol": 531.1}
{"bond": "N-H", "radicals_formed": "CC(=O)[N]C(=O)CCC(=O)OC(F)(F)F + hydrogen atom ([H])", "bond_dissociation_enthalpy_kj_per_mol": 477.9}
{"bond": "C-O", "radicals_formed": "CC(=O)NC(=O)CC[C]=O + [O]C(F)(F)F", "bond_dissociation_enthalpy_kj_per_mol": 436.2}
{"bond": "C-N", "radicals_formed": "CC([NH])=O + O=[C]CCC(=O)OC(F)(F)F", "bond_dissociation_enthalpy_kj_per_mol": 425.2}
{"bond": "C-N", "radicals_formed": "acetyl radical (C[C]=O) + [NH]C(=O)CCC(=O)OC(F)(F)F", "bond_dissociation_enthalpy_kj_per_mol": 419.0}
{"bond": "C-O", "radicals_formed": "CC(=O)NC(=O)CCC([O])=O + F[C](F)F", "bond_dissociation_enthalpy_kj_per_mol": 415.9}
{"bond": "C-H", "radicals_formed": "[CH2]C(=O)NC(=O)CCC(=O)OC(F)(F)F + hydrogen atom ([H])", "bond_dissociation_enthalpy_kj_per_mol": 409.7}
{"bond": "C-H", "radicals_formed": "CC(=O)NC(=O)C[CH]C(=O)OC(F)(F)F + hydrogen atom ([H])", "bond_dissociation_enthalpy_kj_per_mol": 405.4}
{"bond": "C-H", "radicals_formed": "CC(=O)NC(=O)[CH]CC(=O)OC(F)(F)F + hydrogen atom ([H])", "bond_dissociation_enthalpy_kj_per_mol": 401.1}
{"bond": "C-C", "radicals_formed": "[CH2]CC(=O)NC(C)=O + O=[C]OC(F)(F)F", "bond_dissociation_enthalpy_kj_per_mol": 397.7}
{"bond": "C-C", "radicals_formed": "methyl radical ([CH3]) + O=[C]NC(=O)CCC(=O)OC(F)(F)F", "bond_dissociation_enthalpy_kj_per_mol": 372.8}
{"bond": "C-C", "radicals_formed": "CC(=O)N[C]=O + [CH2]CC(=O)OC(F)(F)F", "bond_dissociation_enthalpy_kj_per_mol": 369.6}
{"bond": "C-C", "radicals_formed": "[CH2]C(=O)NC(C)=O + [CH2]C(=O)OC(F)(F)F", "bond_dissociation_enthalpy_kj_per_mol": 348.5}